# Bonds broken and formed, computed (isolated molecules, 298.15 K, bond dissociation enthalpies in kcal/mol, machine-learned potential, ±0.6 kcal/mol)

CC(=O)c1cccc(NCC(C)C)c1 + OO -> CC(=O)c1cccc(NCC(C)O)c1 + CO
Broken: C-C in CC(=O)c1cccc(NCC(C)C)c1 88.7, O-O in OO 50.1
Formed: C-O in CC(=O)c1cccc(NCC(C)O)c1 96.9, C-O in CO 91.8
ΔH = 138.8 - 188.7 = -49.9 kcal/mol